Computed reaction enthalpies from bond strengths (gas phase, 298.15 K, bond dissociation enthalpies in kcal/mol, ±0.6 kcal/mol)

C#CCNC(=O)C(N)[N+](=O)[O-] + C -> CNC(=O)C(N)[N+](=O)[O-] + C#CC: ΔH 1.8 kcal/mol
  broken: N-C in C#CCNC(=O)C(N)[N+](=O)[O-] 85.6, C-H in C 104.7
  formed: N-C in CNC(=O)C(N)[N+](=O)[O-] 97.0, C-H in C#CC 91.5

C#CCNC(=O)C(N)c1ccccc1 + OO -> C#CCNC(=O)O + NC(O)c1ccccc1: ΔH -70.0 kcal/mol
  broken: C-C in C#CCNC(=O)C(N)c1ccccc1 70.7, O-O in OO 50.1
  formed: C-O in C#CCNC(=O)O 109.1, C-O in NC(O)c1ccccc1 81.7